# Enthalpies of isomers, calculated (isolated molecules, 298.15 K)

## C12H18ClN7O2S2 (±0.015 eV)

isomer: ΔH relative to the lowest isomer listed (eV)
- CC(C)(C)NC(=O)C[C@@H](Sc1ncns1)[C@@](O)(Cl)Cc1nnn[nH]1: 0.000
- CC(C)(C)NC(=O)C[C@@H](Sc1ncns1)[C@](O)(Cl)Cc1nnn[nH]1: 0.006

## C7H10O3S (±0.009 eV)

- CC(=O)OCC(=O)/C=C/CS: 0.000
- CC(=O)OCC(=O)/C=C\CS: 0.027

## C12H13N (±0.01 eV)

- C=CC/C=C/C(=C)c1ccncc1: 0.000
- C=CC/C=C\C(=C)c1ccncc1: 0.092

## C16H18F2O (±0.013 eV)

- C#CC[C@@H](c1ccc(C(F)F)cc1)[C@H]1CCCOC1: 0.000
- C#CC[C@@H](c1ccc(C(F)F)cc1)[C@@H]1CCCOC1: 0.014

## C14H21FN2O5S (±0.014 eV)

- C#C[C@@H]1C[C@@H](F)[C@@H]1S(=O)(=O)[C@H]1C[C@H](O)C[C@H](N(C)C)[C@H]1[N+](=O)[O-]: 0.000
- C#C[C@@H]1C[C@@H](F)[C@@H]1S(=O)(=O)[C@@H]1C[C@H](O)C[C@@H](N(C)C)[C@H]1[N+](=O)[O-]: 0.097
- C#C[C@@H]1C[C@@H](F)[C@@H]1S(=O)(=O)[C@@H]1C[C@H](O)C[C@H](N(C)C)[C@@H]1[N+](=O)[O-]: 0.132
- C#C[C@@H]1C[C@@H](F)[C@H]1S(=O)(=O)[C@H]1C[C@H](O)C[C@H](N(C)C)[C@@H]1[N+](=O)[O-]: 0.142

## C13H18O2S (±0.03 eV)

- CC1(S(=O)(=O)c2ccccc2)CCCCC1: 0.000
- C[C@@H]1CCCC[C@H]1S(=O)(=O)c1ccccc1: 0.019
- CC(C)C/C=C/c1cccc(S(C)(=O)=O)c1: 0.619
- C#C[C@@H]1[C@@H]2C[C@@H](S)CCO[C@@H]2C[C@@H]1C(C)=O: 2.062